**Electron affinities of radicals, calculated (gas phase, 298.15 K, ±1.9 kJ/mol)**

radical	anion	electron affinity (kJ/mol)
O=C1OC(Cl)C[C]1S	O=C1OC(Cl)C[C-]1S	212
O=C1OC(Cl)CC1[S]	O=C1OC(Cl)CC1[S-]	288